Calculated reaction thermochemistry (gas phase, 298.15 K, ±0.03 eV)

reaction                                                                                   type                                             reaction enthalpy (eV)
CCc1ncon1 + nitric acid, O[N+](=O)[O-] → CCc1noc([N+](=O)[O-])n1 + water, O                nitration of the aromatic ring with nitric acid  -0.687
O=C(O)CC(=O)OO[N+](=O)[O-] + methylamine, CN → CNC(=O)CC(=O)OO[N+](=O)[O-] + water, O      condensation of the acid with methylamine        -0.441
C[Si](C)(C)CC(=O)OCS + chlorine, ClCl → C[Si](C)(C)C(Cl)C(=O)OCS + hydrogen chloride, Cl   chlorination of a saturated carbon               -1.044
OB(O)C1CCCC(F)C1 + chlorine, ClCl → OB(O)C1(Cl)CCCC(F)C1 + hydrogen chloride, Cl           chlorination of a saturated carbon               -1.374
CCc1cccc(NCOC)c1 + nitric acid, O[N+](=O)[O-] → CCc1ccc([N+](=O)[O-])c(NCOC)c1 + water, O  nitration of the aromatic ring with nitric acid  -1.457
CN(C=Cc1ccc(Cl)cc1)CC=O + 1,3-butadiene, C=CC=C → CN(CC=O)C1CC=CCC1c1ccc(Cl)cc1            Diels-Alder reaction with 1,3-butadiene          -1.371